## Calculated deprotonation enthalpies (gas phase, 298.15 K, from a machine-learned potential, ±2 kJ/mol)

### C#CCCOP(=O)(OC)OC

ion formed: atom | deprotonation enthalpy (kJ/mol)
- [C-]#CCCOP(=O)(OC)OC: C | 1553.8

### C#CCCSC

- [C-]#CCCSC: C | 1574.3